Calculated enthalpies of isomers (gas phase, 298.15 K)

**C11H12FNO2 (±0.2 kcal/mol)**

isomer: relative enthalpy (kcal/mol)
- Nc1ccc([C@@H](O)/C=C/C(=O)CF)cc1: 0.0
- Nc1ccc([C@@H](O)/C=C\C(=O)CF)cc1: 1.4

**C14H15FO3 (±0.3 kcal/mol)**

- C=C[C@@H](OC/C=C/C(=O)OC)c1ccc(F)cc1: 0.0
- C=C[C@@H](OC/C=C\C(=O)OC)c1ccc(F)cc1: 0.8

**C12H23ClN8O (±0.3 kcal/mol)**

- NC[C@@]1([C@@H](N)Nc2nnco2)[C@H](Cl)N[C@@H]2C[C@H](NN)CC[C@H]21: 0.0
- NC[C@@]1([C@@H](N)Nc2nnco2)[C@@H]2CC[C@@H](NN)C[C@H]2N[C@@H]1Cl: 0.5
- NC[C@@]1([C@@H](N)Nc2nnco2)[C@@H](Cl)N[C@H]2C[C@@H](NN)CC[C@@H]21: 2.6
- NC[C@@]1([C@@H](N)Nc2nnco2)[C@H](Cl)N[C@@H]2C[C@H](NN)CC[C@@H]21: 3.7

**C2H2BrN3 (±0.16 kcal/mol)**

- [N-]=[N+]=N/C=C\Br: 0.0
- [N-]=[N+]=N/C=C/Br: 0.7

**C5H9NS (±0.17 kcal/mol)**

- C1C[C@@H]2CS[C@@H]2N1: 0.0
- C1C[C@@H]2CS[C@H]2N1: 23.1

**C10H12N2O2S (±0.2 kcal/mol)**

- CC(C)c1ncc(C=O)c(/C=N/O)c1S: 0.0
- CC(C)c1ncc(C=O)c(/C=N\O)c1S: 1.0

**C13H22N4O2S2 (±0.3 kcal/mol)**

- CC(C)(c1ncsn1)[C@@H](/C=C\[C@H]1CCCCN1)S(N)(=O)=O: 0.0
- CC(C)(c1ncsn1)[C@@H](/C=C/[C@H]1CCCCN1)S(N)(=O)=O: 0.8
- CC(C)(c1ncsn1)[C@@H](/C=C\[C@@H]1CCCCN1)S(N)(=O)=O: 2.1
- CC(C)(c1ncsn1)[C@@H](/C=C/[C@@H]1CCCCN1)S(N)(=O)=O: 2.2

**C9H8ClNO (±0.5 kcal/mol)**

- O=CN1C[C@@H]1c1ccc(Cl)cc1: 0.0
- O=C[C@@H]1CN1c1ccc(Cl)cc1: 9.5
- Clc1ccc(C2=NOCC2)cc1: 10.7